**Conformers (calculated, isolated molecules, atoms numbered as in the SMILES, hydrogens last, machine-learned potential, ±0.4 kJ/mol)**

**CO[C@@]1(F)C[C@H]2CC[C@H]21**

| conformer | shape | ΔE (kJ/mol) |
| --- | --- | --- |
| 1 | C1-O2-C3-F4 66° | 0.00 |
| 2 | C1-O2-C3-F4 -66° | 2.87 |
| 3 | C1-O2-C3-F4 174° | 31.83 |

**CO[C@@]1(F)CCC[C@@H](C(C)(C)C#N)[C@H]1S**

| conformer | shape | ΔE (kJ/mol) |
| --- | --- | --- |
| 1 | C1-O2-C3-F4 59°; C7-C8-C9-C10 -72°; C8-C14-S15-H33 163°; O2 on C3 equatorial; F4 on C3 axial; C9 on C8 equatorial; S15 on C14 axial | 0.00 |
| 2 | C1-O2-C3-F4 -67°; C7-C8-C9-C10 49°; C8-C14-S15-H33 175°; O2 on C3 equatorial; F4 on C3 axial; C9 on C8 equatorial; S15 on C14 axial | 0.88 |
| 3 | C1-O2-C3-F4 65°; C7-C8-C9-C10 168°; C8-C14-S15-H33 42°; O2 on C3 equatorial; F4 on C3 axial; C9 on C8 equatorial; S15 on C14 axial | 2.63 |
| 4 | C1-O2-C3-F4 -70°; C7-C8-C9-C10 165°; C8-C14-S15-H33 -7°; O2 on C3 equatorial; F4 on C3 axial; C9 on C8 equatorial; S15 on C14 axial | 2.94 |
| 5 | C1-O2-C3-F4 -67°; C7-C8-C9-C10 -78°; C8-C14-S15-H33 -179°; O2 on C3 equatorial; F4 on C3 axial; C9 on C8 equatorial; S15 on C14 axial | 4.28 |